Conformers (computed, gas phase, atoms numbered as in the SMILES, hydrogens last, ±0.1 kcal/mol)

CS[C@@H]1CC[C@@H](CN)C[C@@H]1C

conformer,shape,ΔE (kcal/mol)
1,C1-S2-C3-C4 -176°; C5-C6-C7-N8 -173°; C6-C7-N8-H23 69°; S2 on C3 equatorial; C7 on C6 equatorial; C11 on C10 axial,0.00
2,C1-S2-C3-C4 -176°; C5-C6-C7-N8 -174°; C6-C7-N8-H23 -60°; S2 on C3 equatorial; C7 on C6 equatorial; C11 on C10 axial,0.08
3,C1-S2-C3-C4 -73°; C5-C6-C7-N8 -65°; C6-C7-N8-H23 176°,4.98
4,C1-S2-C3-C4 -74°; C5-C6-C7-N8 -66°; C6-C7-N8-H23 -57°,5.14
5,C1-S2-C3-C4 -138°; C5-C6-C7-N8 59°; C6-C7-N8-H23 169°,5.81

CS[C@@H]1CC[C@@H](Cc2ccccc2)C[C@H]1S

conformer,shape,ΔE (kcal/mol)
1,C1-S2-C3-C4 69°; C5-C6-C7-C8 -64°; C6-C7-C8-C9 104°; C14-C15-S16-H36 165°; S2 on C3 equatorial; C7 on C6 equatorial; S16 on C15 equatorial,0.00
2,C1-S2-C3-C4 -132°; C5-C6-C7-C8 -60°; C6-C7-C8-C9 -72°; C14-C15-S16-H36 -174°; S2 on C3 equatorial; C7 on C6 equatorial; S16 on C15 equatorial,0.36
3,C1-S2-C3-C4 -79°; C5-C6-C7-C8 -64°; C6-C7-C8-C9 105°; C14-C15-S16-H36 172°; S2 on C3 equatorial; C7 on C6 equatorial; S16 on C15 equatorial,0.42
4,C1-S2-C3-C4 -77°; C5-C6-C7-C8 -173°; C6-C7-C8-C9 74°; C14-C15-S16-H36 171°; S2 on C3 equatorial; C7 on C6 equatorial; S16 on C15 equatorial,0.44
5,C1-S2-C3-C4 76°; C5-C6-C7-C8 -174°; C6-C7-C8-C9 74°; C14-C15-S16-H36 -40°; S2 on C3 equatorial; C7 on C6 equatorial; S16 on C15 equatorial,0.66

CS[C@@H]1CC[C@@H](F)[C@@H](S)C1

conformer,shape,ΔE (kcal/mol)
1,C1-S2-C3-C4 -66°; C6-C8-S9-H21 58°; S2 on C3 axial; F7 on C6 axial; S9 on C8 equatorial,0.00
2,C1-S2-C3-C4 -166°; C6-C8-S9-H21 -57°; S2 on C3 equatorial; F7 on C6 equatorial; S9 on C8 axial,0.77
3,C1-S2-C3-C4 -167°; C6-C8-S9-H21 -155°; S2 on C3 axial; F7 on C6 axial; S9 on C8 equatorial,1.54
4,C1-S2-C3-C4 -71°; C6-C8-S9-H21 -160°; S2 on C3 axial; F7 on C6 axial; S9 on C8 equatorial,1.54
5,C1-S2-C3-C4 64°; C6-C8-S9-H21 -52°; S2 on C3 equatorial; F7 on C6 equatorial; S9 on C8 axial,1.60

CS[C@@H]1CC[C@H](F)[C@@H](S)C1

conformer,shape,ΔE (kcal/mol)
1,C1-S2-C3-C4 -166°; C6-C8-S9-H21 -69°; S2 on C3 equatorial; F7 on C6 axial; S9 on C8 axial,0.00
2,C1-S2-C3-C4 -72°; C6-C8-S9-H21 -70°; S2 on C3 equatorial; F7 on C6 axial; S9 on C8 axial,0.16
3,C1-S2-C3-C4 62°; C6-C8-S9-H21 -68°; S2 on C3 equatorial; F7 on C6 axial; S9 on C8 axial,0.47
4,C1-S2-C3-C4 63°; C6-C8-S9-H21 68°; S2 on C3 equatorial; F7 on C6 axial; S9 on C8 axial,0.49
5,C1-S2-C3-C4 -167°; C6-C8-S9-H21 -163°; S2 on C3 equatorial; F7 on C6 axial; S9 on C8 axial,0.64

CS[C@@H]1CC[C@H](F)[C@H](S)C1

conformer,shape,ΔE (kcal/mol)
1,C1-S2-C3-C4 -169°; C6-C8-S9-H21 -59°; S2 on C3 equatorial; F7 on C6 axial; S9 on C8 equatorial,0.00
2,C1-S2-C3-C4 -69°; C6-C8-S9-H21 -59°; S2 on C3 equatorial; F7 on C6 axial; S9 on C8 equatorial,0.19
3,C1-S2-C3-C4 66°; C6-C8-S9-H21 -57°; S2 on C3 equatorial; F7 on C6 axial; S9 on C8 equatorial,0.32
4,C1-S2-C3-C4 -170°; C6-C8-S9-H21 162°; S2 on C3 equatorial; F7 on C6 axial; S9 on C8 equatorial,1.82
5,C1-S2-C3-C4 64°; C6-C8-S9-H21 164°; S2 on C3 equatorial; F7 on C6 axial; S9 on C8 equatorial,1.88

CS[C@@H]1CC[C@@H](N)[C@@H](C=O)C1

conformer,shape,ΔE (kcal/mol)
1,C1-S2-C3-C4 -70°; C5-C6-N7-H21 -170°; C6-C8-C9-O10 -2°; S2 on C3 axial; N7 on C6 axial; C9 on C8 equatorial; hydrogen bond N7-H···O10 2.28 Å,0.00
2,C1-S2-C3-C4 -168°; C5-C6-N7-H21 -171°; C6-C8-C9-O10 137°; S2 on C3 equatorial; N7 on C6 equatorial; C9 on C8 axial,1.04
3,C1-S2-C3-C4 -167°; C5-C6-N7-H21 -180°; C6-C8-C9-O10 127°; S2 on C3 axial; N7 on C6 axial; C9 on C8 equatorial,1.12
4,C1-S2-C3-C4 -69°; C5-C6-N7-H21 -174°; C6-C8-C9-O10 0°; S2 on C3 equatorial; N7 on C6 equatorial; C9 on C8 axial,1.46
5,C1-S2-C3-C4 -166°; C5-C6-N7-H21 68°; C6-C8-C9-O10 122°; S2 on C3 axial; N7 on C6 axial; C9 on C8 equatorial,1.73